## Reaction enthalpies from bond strengths (computed, gas phase, 298.15 K, bond dissociation enthalpies in kcal/mol, from a machine-learned potential, ±0.5 kcal/mol)

NCC1CCCO1 + water, O -> OCC1CCCO1 + ammonia, N; broken C-N in NCC1CCCO1 88.2, O-H in water, O 118.6; formed C-O in OCC1CCCO1 97.3, N-H in ammonia, N 107.2; ΔH 206.8 - 204.5 = 2.3 kcal/mol